Calculated bonds broken and formed (isolated molecules, 298.15 K, bond dissociation enthalpies in kcal/mol, machine-learned potential, ±0.5 kcal/mol):

C=C=CCS(C)=O + hydrogen peroxide (OO) → CS(=O)CO + C=C=CO: ΔH -49.6 kcal/mol
  broken: C-C in C=C=CCS(C)=O 80.1, O-O in hydrogen peroxide (OO) 50.1
  formed: C-O in CS(=O)CO 96.0, C-O in C=C=CO 83.8